# Geometry (calculated, gas phase, Å, at the energy minimum)

## CS/C(O)=C\C(C)=O, C5H8O2S

Rotational constants (GHz): 2.506, 1.280, 0.922

16
CS/C(O)=C\C(C)=O C5H8O2S
S -2.15 -0.86 0.02
C -0.81 -0.63 -1.09
H 3.13 -0.45 -0.26
C 0.46 -0.26 -0.85
H 2.67 1.22 0.03
H -2.11 -0.91 -2.44
H -1.94 1.48 0.46
C 2.58 0.20 0.42
H -1.31 0.49 1.81
H -3.07 0.64 1.54
C -2.09 0.60 1.07
O 0.58 -0.48 1.52
O -1.15 -0.89 -2.38
H 3.00 0.15 1.41
H 1.08 -0.09 -1.72
C 1.12 -0.20 0.46

## CSCC(=O)/C=C(\O)[C@H]1CO1, C7H10O3S

Rotational constants (GHz): 1.670, 0.500, 0.440

21
CSCC(=O)/C=C(\O)[C@H]1CO1 C7H10O3S
O 0.40 0.00 -2.38
C 2.23 1.15 -1.47
O 3.08 1.36 -0.36
H 2.78 3.28 -1.23
C 2.25 2.45 -0.78
H -3.59 -1.35 1.42
H 1.44 2.68 -0.11
H -2.86 -0.07 0.42
O -1.08 -1.48 -0.91
H 0.23 -2.02 1.96
C 1.10 0.22 -1.27
H -3.67 0.34 1.95
C -3.06 -0.40 1.44
C 0.79 -0.33 -0.06
H 1.41 -0.10 0.79
C -0.68 -1.78 1.41
C -0.35 -1.21 0.05
H 2.73 1.06 -2.43
S -1.54 -0.53 2.40
H -0.33 -0.61 -2.12
H -1.29 -2.67 1.29